Conformers of COc1ccc(CC(=O)C(=O)C[S@](C)=O)cc1 (calculated, isolated molecules, atoms numbered as in the SMILES, hydrogens last, machine-learned potential, ±0.004 eV)

conformer: shape, ΔE (eV)
1: C1-O2-C3-C4 -179°; C5-C6-C7-C8 -109°; C6-C7-C8-O9 -124°; C7-C8-C10-O11 30°; C8-C10-C12-S13 80°, 0.000
2: C1-O2-C3-C4 -1°; C5-C6-C7-C8 -64°; C6-C7-C8-O9 114°; C7-C8-C10-O11 -31°; C8-C10-C12-S13 -71°, 0.018
3: C1-O2-C3-C4 179°; C5-C6-C7-C8 -70°; C6-C7-C8-O9 -10°; C7-C8-C10-O11 36°; C8-C10-C12-S13 81°, 0.052
4: C1-O2-C3-C4 180°; C5-C6-C7-C8 -78°; C6-C7-C8-O9 87°; C7-C8-C10-O11 16°; C8-C10-C12-S13 87°, 0.071